## Reaction energies, computed (isolated molecules, 298.15 K, ±0.6 kcal/mol)

reaction                                                                                          type                                                 heat of reaction (kcal/mol)
CCC1CCN(CO)C1 + methane (C) → ethane (CC) + CC1CCN(CO)C1                                          exchange of groups with methane                      2.9
CCC1CCN(CO)C1 + chlorine (ClCl) → OCN1CCC(CCCl)C1 + hydrogen chloride (Cl)                        chlorination of a saturated carbon                   -28.9
CCC1CCN(CO)C1 + chlorine (ClCl) → CCC1CCN(C(O)Cl)C1 + hydrogen chloride (Cl)                      chlorination of a saturated carbon                   -35.3
CCC1CCN(CO)C1 → CCC1CCN(C=O)C1 + hydrogen ([H][H])                                                loss of hydrogen from the alcohol                    0.4
OCNC(=S)NF → O=CNC(=S)NF + hydrogen ([H][H])                                                      loss of hydrogen from the alcohol                    13.5
OCNC(=S)NF + chlorine (ClCl) → OC(Cl)NC(=S)NF + hydrogen chloride (Cl)                            chlorination of a saturated carbon                   -28.5
CON1CCN(C)CC1 + chlorine (ClCl) → CN1CCN(OCCl)CC1 + hydrogen chloride (Cl)                        chlorination of a saturated carbon                   -29.6
CON1CCN(C)CC1 + chlorine (ClCl) → CON1CCN(CCl)CC1 + hydrogen chloride (Cl)                        chlorination of a saturated carbon                   -32.8
NCC(=O)NC[SiH3] + water (O) → glycine (NCC(=O)O) + NC[SiH3]                                       hydrolysis of the C(=O)-N bond                       7.9
NCC(=O)NC[SiH3] + methane (C) → ethylamine (CCN) + O=CNC[SiH3]                                    exchange of groups with methane                      10.7
NCC(=O)NC[SiH3] + chlorine (ClCl) → NCC(=O)NC([SiH3])Cl + hydrogen chloride (Cl)                  chlorination of a saturated carbon                   -31.4
NCC(=O)NC[SiH3] + methane (C) → CC(=O)NC[SiH3] + methylamine (CN)                                 exchange of groups with methane                      6.4
NCC(=O)NC[SiH3] + chlorine (ClCl) → NC(Cl)C(=O)NC[SiH3] + hydrogen chloride (Cl)                  chlorination of a saturated carbon                   -29.6
CC(O[N+](=O)[O-])C(=O)O + methane (C) → acetic acid (CC(=O)O) + ethyl nitrate (CCO[N+](=O)[O-])   exchange of groups with methane                      0.7
CC(O[N+](=O)[O-])C(=O)O + methylamine (CN) → CNC(=O)C(C)O[N+](=O)[O-] + water (O)                 condensation of the acid with methylamine            -8.8
CC(O[N+](=O)[O-])C(=O)O + water (O) → lactic acid (CC(O)C(=O)O) + nitric acid (O[N+](=O)[O-])     hydrolysis of the nitrate                            2.1
CC(O[N+](=O)[O-])C(=O)O + chlorine (ClCl) → O=C(O)C(CCl)O[N+](=O)[O-] + hydrogen chloride (Cl)    chlorination of a saturated carbon                   -24.1
CC(O[N+](=O)[O-])C(=O)O + methanol (CO) → COC(=O)C(C)O[N+](=O)[O-] + water (O)                    esterification with methanol                         -5.5
CC(O[N+](=O)[O-])C(=O)O + chlorine (ClCl) → CC(Cl)(O[N+](=O)[O-])C(=O)O + hydrogen chloride (Cl)  chlorination of a saturated carbon                   -24.4
CC(O[N+](=O)[O-])C(=O)O → ethyl nitrate (CCO[N+](=O)[O-]) + carbon dioxide (O=C=O)                loss of carbon dioxide                               -8.3
CC(O[N+](=O)[O-])C(=O)O + methane (C) → ethane (CC) + O=C(O)CO[N+](=O)[O-]                        exchange of groups with methane                      6.6
C#CCSCC#C + methane (C) → propyne (C#CC) + C#CCSC                                                 exchange of groups with methane                      1.4
C#CCSCC#C + hydrogen peroxide (OO) → C#CCS(=O)CC#C + water (O)                                    oxidation of the sulfur atom with hydrogen peroxide  -51.7
C#CCSCC#C + methane (C) → acetylene (C#C) + C#CCSCC                                               exchange of groups with methane                      5.7
C#CCSCC#C + hydrogen ([H][H]) → C#CCSCC=C                                                         hydrogenation of the C#C bond to C=C                 -42.6
C#CCSCC#C + chlorine (ClCl) → C#CCSC(Cl)C#C + hydrogen chloride (Cl)                              chlorination of a saturated carbon                   -25.0